Computed conformers (gas phase, atoms numbered as in the SMILES, hydrogens last, ±0.1 kcal/mol)

C=C(/C=C\c1ccc(C(F)(F)F)cc1)C(C)C

| conformer | shape | relative energy (kcal/mol) |
| --- | --- | --- |
| 1 | C1-C2-C3-C4 -47°; C3-C4-C5-C6 140°; C7-C8-C9-F10 80°; C1-C2-C15-C16 -9° | 0.00 |
| 2 | C1-C2-C3-C4 47°; C3-C4-C5-C6 45°; C7-C8-C9-F10 104°; C1-C2-C15-C16 7° | 0.03 |
| 3 | C1-C2-C3-C4 -48°; C3-C4-C5-C6 -42°; C7-C8-C9-F10 82°; C1-C2-C15-C16 -116° | 0.30 |
| 4 | C1-C2-C3-C4 156°; C3-C4-C5-C6 129°; C7-C8-C9-F10 146°; C1-C2-C15-C16 114° | 0.58 |

C[C@@]1(S(N)(=O)=O)C[C@](C#N)(C(=O)COC(F)(F)F)CC[C@@H]1O

| conformer | shape | relative energy (kcal/mol) |
| --- | --- | --- |
| 1 | C1-C2-S3-N4 65°; C2-S3-N4-H26 -117°; C7-C8-C11-O12 -26°; C8-C11-C13-O14 166°; C11-C13-O14-C15 -92°; C1 on C2 axial; S3 on C2 equatorial; C9 on C8 axial; C11 on C8 equatorial; O22 on C21 axial; hydrogen bond O22-H···O5 1.94 Å | 0.00 |
| 2 | C1-C2-S3-N4 64°; C2-S3-N4-H26 -113°; C7-C8-C11-O12 -97°; C8-C11-C13-O14 -36°; C11-C13-O14-C15 168°; C1 on C2 axial; S3 on C2 equatorial; C9 on C8 axial; C11 on C8 equatorial; O22 on C21 axial; hydrogen bond O22-H···O5 1.97 Å | 0.34 |
| 3 | C1-C2-S3-N4 -60°; C2-S3-N4-H26 -122°; C7-C8-C11-O12 -22°; C8-C11-C13-O14 35°; C11-C13-O14-C15 -168°; C1 on C2 axial; S3 on C2 equatorial; C9 on C8 axial; C11 on C8 equatorial; O22 on C21 axial; hydrogen bond O22-H···O6 1.87 Å | 0.47 |
| 4 | C1-C2-S3-N4 65°; C2-S3-N4-H26 -117°; C7-C8-C11-O12 0°; C8-C11-C13-O14 -173°; C11-C13-O14-C15 93°; C1 on C2 axial; S3 on C2 equatorial; C9 on C8 axial; C11 on C8 equatorial; O22 on C21 axial; hydrogen bond O22-H···O5 1.93 Å | 0.77 |
| 5 | C1-C2-S3-N4 66°; C2-S3-N4-H26 115°; C7-C8-C11-O12 2°; C8-C11-C13-O14 -171°; C11-C13-O14-C15 -177°; C1 on C2 axial; S3 on C2 equatorial; C9 on C8 axial; C11 on C8 equatorial; O22 on C21 axial; hydrogen bond O22-H···O6 1.93 Å | 0.95 |

C[C@@]1(S(N)(=O)=O)C[C@](C#N)(C(=O)COC(F)(F)F)CC[C@H]1O

| conformer | shape | relative energy (kcal/mol) |
| --- | --- | --- |
| 1 | C1-C2-S3-N4 177°; C2-S3-N4-H26 120°; C7-C8-C11-O12 -31°; C8-C11-C13-O14 166°; C11-C13-O14-C15 -91°; C1 on C2 axial; S3 on C2 equatorial; C9 on C8 axial; C11 on C8 equatorial; O22 on C21 equatorial; hydrogen bond O22-H···O5 1.99 Å | 0.00 |
| 2 | C1-C2-S3-N4 178°; C2-S3-N4-H26 -114°; C7-C8-C11-O12 -39°; C8-C11-C13-O14 171°; C11-C13-O14-C15 -94°; C1 on C2 axial; S3 on C2 equatorial; C9 on C8 axial; C11 on C8 equatorial; O22 on C21 equatorial; hydrogen bond O22-H···O6 2.00 Å | 0.04 |
| 3 | C1-C2-S3-N4 57°; C2-S3-N4-H26 -109°; C7-C8-C11-O12 -30°; C8-C11-C13-O14 167°; C11-C13-O14-C15 -92°; C1 on C2 axial; S3 on C2 equatorial; C9 on C8 axial; C11 on C8 equatorial; O22 on C21 equatorial; hydrogen bond O22-H···O5 2.04 Å | 0.09 |
| 4 | C1-C2-S3-N4 -64°; C2-S3-N4-H26 -136°; C7-C8-C11-O12 -32°; C8-C11-C13-O14 167°; C11-C13-O14-C15 -92°; C1 on C2 axial; S3 on C2 equatorial; C9 on C8 axial; C11 on C8 equatorial; O22 on C21 equatorial | 1.59 |

CC(C)(C)C[C@@H](C#N)[N+](=O)[O-]

| conformer | shape | relative energy (kcal/mol) |
| --- | --- | --- |
| 1 | C1-C2-C5-C6 -59°; C2-C5-C6-C7 167°; C5-C6-N9-O10 -50° | 0.00 |
| 2 | C1-C2-C5-C6 -178°; C2-C5-C6-C7 80°; C5-C6-N9-O10 90° | 0.41 |
| 3 | C1-C2-C5-C6 169°; C2-C5-C6-C7 -69°; C5-C6-N9-O10 67° | 1.30 |
| 4 | C1-C2-C5-C6 -165°; C2-C5-C6-C7 -53°; C5-C6-N9-O10 50° | 1.42 |

N#CCCC[C@@H](Cl)CC#N

| conformer | shape | relative energy (kcal/mol) |
| --- | --- | --- |
| 1 | C2-C3-C4-C5 61°; C3-C4-C5-C6 178°; C4-C5-C6-Cl7 65°; C5-C6-C8-C9 64° | 0.00 |
| 2 | C2-C3-C4-C5 53°; C3-C4-C5-C6 53°; C4-C5-C6-Cl7 56°; C5-C6-C8-C9 175° | 0.41 |
| 3 | C2-C3-C4-C5 180°; C3-C4-C5-C6 179°; C4-C5-C6-Cl7 65°; C5-C6-C8-C9 63° | 0.50 |
| 4 | C2-C3-C4-C5 -72°; C3-C4-C5-C6 73°; C4-C5-C6-Cl7 62°; C5-C6-C8-C9 62° | 0.90 |
| 5 | C2-C3-C4-C5 65°; C3-C4-C5-C6 -173°; C4-C5-C6-Cl7 -178°; C5-C6-C8-C9 -50° | 1.08 |

CCc1cnc(OC(F)(F)F)c(F)c1

| conformer | shape | relative energy (kcal/mol) |
| --- | --- | --- |
| 1 | C1-C2-C3-C4 -98°; N5-C6-O7-C8 -3°; C6-O7-C8-F9 -60° | 0.00 |
| 2 | C1-C2-C3-C4 -111°; N5-C6-O7-C8 -3°; C6-O7-C8-F9 -179° | 0.00 |
| 3 | C1-C2-C3-C4 -176°; N5-C6-O7-C8 3°; C6-O7-C8-F9 60° | 0.87 |
| 4 | C1-C2-C3-C4 -28°; N5-C6-O7-C8 -1°; C6-O7-C8-F9 62° | 0.97 |
| 5 | C1-C2-C3-C4 110°; N5-C6-O7-C8 87°; C6-O7-C8-F9 56° | 1.29 |